# Geometry, computed (gas phase, Å, at the energy minimum)

## CC(C)[C@H]1[C@H]2NCC[C@@H]2N[C@H](Oc2cncs2)S[C@H]1C(C)C, C16H27N3OS2

49
CC(C)[C@H]1[C@H]2NCC[C@@H]2N[C@H](Oc2cncs2)S[C@H]1C(C)C C16H27N3OS2
C 2.22 1.84 -2.08
C 1.98 1.26 -0.68
C 2.72 2.18 0.29
C 0.49 1.06 -0.31
C -0.44 0.59 -1.45
N -0.73 1.64 -2.44
C -1.32 0.92 -3.57
C -0.34 -0.22 -3.75
C 0.06 -0.60 -2.31
N -0.62 -1.84 -1.93
C -0.55 -2.27 -0.57
O -1.83 -1.98 0.02
C -2.08 -2.47 1.25
C -2.98 -1.94 2.12
N -3.15 -2.64 3.29
C -2.39 -3.69 3.31
S -1.40 -3.92 1.91
S 0.83 -1.62 0.45
C 0.25 0.07 0.86
C 0.77 0.43 2.27
C 0.33 1.84 2.65
C 0.24 -0.53 3.33
H 1.76 2.83 -2.17
H 3.30 1.95 -2.23
H 1.82 1.23 -2.88
H 2.46 0.28 -0.65
H 2.26 3.17 0.29
H 3.75 2.29 -0.03
H 2.73 1.82 1.32
H 0.09 2.03 0.01
H -1.37 0.25 -0.99
H -1.37 2.32 -2.05
H -2.32 0.53 -3.35
H -1.39 1.57 -4.44
H -0.77 -1.07 -4.28
H 0.54 0.12 -4.30
H 1.14 -0.71 -2.21
H -0.34 -2.59 -2.54
H -0.40 -3.35 -0.54
H -3.54 -1.04 1.93
H -2.34 -4.38 4.13
H -0.84 -0.03 0.97
H 1.86 0.38 2.27
H 0.65 2.07 3.67
H -0.76 1.91 2.63
H 0.73 2.61 2.00
H 0.53 -1.56 3.13
H -0.85 -0.50 3.37
H 0.62 -0.25 4.31

Rotational constants (GHz): 0.386, 0.191, 0.153

## CO[C@H]1NCCC[C@H]1F, C6H12FNO

21
CO[C@H]1NCCC[C@H]1F C6H12FNO
C 2.20 -1.50 0.65
O 1.31 -0.77 -0.17
C 0.76 0.39 0.45
N 0.47 1.40 -0.53
C -0.48 0.97 -1.55
C -1.81 0.64 -0.88
C -1.60 -0.41 0.20
C -0.55 0.07 1.17
F -0.31 -0.90 2.14
H 2.98 -0.85 1.06
H 2.66 -2.25 0.02
H 1.69 -1.99 1.48
H 1.48 0.79 1.17
H 1.34 1.69 -0.96
H -0.12 0.09 -2.10
H -0.61 1.79 -2.26
H -2.22 1.55 -0.45
H -2.52 0.28 -1.63
H -1.26 -1.35 -0.24
H -2.53 -0.61 0.75
H -0.88 0.97 1.69

Rotational constants (GHz): 2.293, 1.506, 1.103

## CCc1cc(Br)ccn1, C7H8BrN

17
CCc1cc(Br)ccn1 C7H8BrN
C -2.02 -1.50 0.29
C -1.72 -0.15 -0.33
C -0.25 0.17 -0.27
C 0.24 1.14 0.61
C 1.61 1.36 0.64
Br 2.32 2.66 1.81
C 2.45 0.63 -0.18
C 1.86 -0.31 -1.02
N 0.55 -0.54 -1.07
H -1.45 -2.28 -0.21
H -1.75 -1.51 1.35
H -3.08 -1.74 0.21
H -2.02 -0.16 -1.38
H -2.29 0.64 0.17
H -0.43 1.70 1.24
H 3.52 0.79 -0.18
H 2.47 -0.90 -1.68

Rotational constants (GHz): 2.620, 0.555, 0.475

## N#Cc1ccc([C@H]2C(=O)NC(=O)[C@@H]2C2CC2)cc1, C14H12N2O2

30
N#Cc1ccc([C@H]2C(=O)NC(=O)[C@@H]2C2CC2)cc1 C14H12N2O2
N -2.31 -1.37 -5.41
C -2.04 -1.15 -4.31
C -1.71 -0.86 -2.94
C -1.32 -1.90 -2.09
C -1.00 -1.62 -0.77
C -1.05 -0.32 -0.29
C -0.62 -0.00 1.12
C -1.09 -1.01 2.16
O -2.16 -1.54 2.24
N -0.04 -1.19 3.04
C 1.14 -0.55 2.69
O 2.14 -0.53 3.35
C 0.91 0.08 1.32
C 1.49 1.45 1.18
C 2.93 1.60 0.79
C 1.85 1.96 -0.19
C -1.45 0.71 -1.14
C -1.78 0.44 -2.46
H -1.28 -2.91 -2.46
H -0.71 -2.43 -0.11
H -1.06 0.95 1.42
H -0.12 -1.76 3.87
H 1.39 -0.59 0.60
H 1.11 2.18 1.88
H 3.49 0.70 0.62
H 3.49 2.41 1.24
H 1.68 3.00 -0.41
H 1.68 1.29 -1.02
H -1.49 1.72 -0.77
H -2.08 1.24 -3.12

Rotational constants (GHz): 0.745, 0.259, 0.212

## COC(=O)[C@H]1CC[C@H]1S[C@H]1CCCCO1, C11H18O3S

33
COC(=O)[C@H]1CC[C@H]1S[C@H]1CCCCO1 C11H18O3S
C -2.32 -3.32 1.18
O -1.00 -2.81 1.39
C -0.95 -1.48 1.62
O -1.93 -0.79 1.72
C 0.45 -0.97 1.68
C 1.55 -1.97 2.12
C 1.89 -2.24 0.64
C 1.14 -0.95 0.27
S 0.19 -1.05 -1.25
C -0.06 0.70 -1.62
C -0.82 1.46 -0.54
C -0.99 2.92 -0.96
C 0.37 3.51 -1.31
C 1.06 2.63 -2.34
O 1.20 1.29 -1.87
H -2.95 -3.12 2.04
H -2.20 -4.39 1.03
H -2.76 -2.85 0.30
H 0.42 -0.01 2.19
H 1.21 -2.82 2.71
H 2.35 -1.46 2.65
H 1.38 -3.12 0.27
H 2.94 -2.29 0.36
H 1.81 -0.10 0.19
H -0.65 0.69 -2.54
H -0.26 1.41 0.39
H -1.78 0.98 -0.36
H -1.46 3.49 -0.16
H -1.64 2.98 -1.83
H 0.27 4.52 -1.71
H 1.00 3.57 -0.42
H 0.49 2.63 -3.28
H 2.07 2.97 -2.55

Rotational constants (GHz): 0.952, 0.339, 0.305

## COC(=O)[C@H]1CC[C@H]1S[C@@H]1CCCCO1, C11H18O3S

33
COC(=O)[C@H]1CC[C@H]1S[C@@H]1CCCCO1 C11H18O3S
C -2.46 3.12 -0.51
O -1.05 3.05 -0.78
C -0.63 1.87 -1.25
O -1.37 0.94 -1.47
C 0.85 1.83 -1.49
C 1.77 2.95 -0.97
C 2.80 1.87 -0.60
C 1.68 0.81 -0.66
S 1.06 0.45 0.99
C 0.10 -1.03 0.64
C -0.68 -1.43 1.88
C -1.43 -2.73 1.61
C -0.48 -3.79 1.07
C 0.29 -3.24 -0.11
O 1.00 -2.06 0.25
H -3.02 2.90 -1.41
H -2.64 4.13 -0.17
H -2.73 2.40 0.26
H 1.00 1.64 -2.55
H 1.35 3.43 -0.09
H 2.06 3.72 -1.69
H 3.53 1.71 -1.40
H 3.32 1.97 0.35
H 1.91 -0.14 -1.14
H -0.59 -0.82 -0.19
H 0.02 -1.57 2.71
H -1.37 -0.63 2.15
H -2.22 -2.55 0.87
H -1.93 -3.08 2.52
H -1.02 -4.69 0.77
H 0.24 -4.08 1.85
H 1.04 -3.94 -0.47
H -0.40 -3.02 -0.94

Rotational constants (GHz): 0.847, 0.352, 0.290